## Acidities, computed (gas phase, 298.15 K, ±2 kJ/mol)

### COC1CCCC(CO)N1

{"ion_formed": "COC1CCCC(C[O-])N1", "atom": "O", "deprotonation_enthalpy_kj_per_mol": 1542}
{"ion_formed": "COC1CCCC(CO)[N-]1", "atom": "N", "deprotonation_enthalpy_kj_per_mol": 1553}

### CN(C)C(NC(=O)c1ccccc1)C1CC1

{"ion_formed": "CN(C)C([N-]C(=O)c1ccccc1)C1CC1", "atom": "N", "deprotonation_enthalpy_kj_per_mol": 1454}

### CCOc1cn[nH]c1

{"ion_formed": "CCOc1cn[n-]c1", "atom": "N", "deprotonation_enthalpy_kj_per_mol": 1482}

### OCC1C2C=CC=CC21

{"ion_formed": "[O-]CC1C2C=CC=CC21", "atom": "O", "deprotonation_enthalpy_kj_per_mol": 1543}

### Cc1cccc(NS(=O)(=O)c2cccc3ccccc23)c1

{"ion_formed": "Cc1cccc([N-]S(=O)(=O)c2cccc3ccccc23)c1", "atom": "N", "deprotonation_enthalpy_kj_per_mol": 1389}

### C=CC(CO)N=C=O

{"ion_formed": "C=CC(C[O-])N=C=O", "atom": "O", "deprotonation_enthalpy_kj_per_mol": 1512}